**Bond strengths, computed (gas phase, 298.15 K, ±0.03 eV)**

O=C1CCC(C(F)(F)F)CC1C(F)(F)F:

bond: radicals formed | bond dissociation enthalpy (eV)
C-C: O=C1CC[CH]CC1C(F)(F)F + F[C](F)F | 4.297
C-F: O=C1CCC([C](F)F)CC1C(F)(F)F + fluorine atom, [F] | 5.536
C-C: O=C1[CH]CC(C(F)(F)F)CC1 + F[C](F)F | 3.800
C-F: O=C1CCC(C(F)(F)F)CC1[C](F)F + fluorine atom, [F] | 5.472
C-H: O=C1[CH]CC(C(F)(F)F)CC1C(F)(F)F + hydrogen atom, [H] | 3.975
C-H: O=C1C[CH]C(C(F)(F)F)CC1C(F)(F)F + hydrogen atom, [H] | 4.335
C-H: O=C1CC[C](C(F)(F)F)CC1C(F)(F)F + hydrogen atom, [H] | 4.346
C-H: O=C1CCC(C(F)(F)F)[CH]C1C(F)(F)F + hydrogen atom, [H] | 4.328
C-H: O=C1CCC(C(F)(F)F)C[C]1C(F)(F)F + hydrogen atom, [H] | 4.068

COC1CCC(Cl)C1:

C-O: methyl radical, [CH3] + [O]C1CCC(Cl)C1 | 3.625
C-O: methoxy radical, C[O] + ClC1C[CH]CC1 | 3.656
C-Cl: COC1C[CH]CC1 + chlorine atom, [Cl] | 3.626
C-H: [CH2]OC1CCC(Cl)C1 + hydrogen atom, [H] | 4.151
C-H: CO[C]1CCC(Cl)C1 + hydrogen atom, [H] | 4.096
C-H: COC1[CH]CC(Cl)C1 + hydrogen atom, [H] | 4.256
C-H: COC1C[CH]C(Cl)C1 + hydrogen atom, [H] | 4.227
C-H: COC1CC[C](Cl)C1 + hydrogen atom, [H] | 4.133
C-H: COC1[CH]C(Cl)CC1 + hydrogen atom, [H] | 4.269

C#Cc1cc2ccc(S(C)(=O)=O)cc2o1:

C-C: [C]#C + CS(=O)(=O)c1ccc2c[c]oc2c1 | 6.336
C-S: C#Cc1cc2cc[c]cc2o1 + C[S](=O)=O | 3.615
C-S: C#Cc1cc2ccc([S](=O)=O)cc2o1 + methyl radical, [CH3] | 3.115
C-H: [C]#Cc1cc2ccc(S(C)(=O)=O)cc2o1 + hydrogen atom, [H] | 5.570
C-H: C#Cc1[c]c2ccc(S(C)(=O)=O)cc2o1 + hydrogen atom, [H] | 5.252
C-H: C#Cc1cc2[c]cc(S(C)(=O)=O)cc2o1 + hydrogen atom, [H] | 4.947
C-H: C#Cc1cc2c[c]c(S(C)(=O)=O)cc2o1 + hydrogen atom, [H] | 4.986
C-H: C#Cc1cc2ccc(S([CH2])(=O)=O)cc2o1 + hydrogen atom, [H] | 4.515
C-H: C#Cc1cc2ccc(S(C)(=O)=O)[c]c2o1 + hydrogen atom, [H] | 5.077

COc1c(F)ncc(C(C)C)c1F:

C-O: methyl radical, [CH3] + CC(C)c1cnc(F)c([O])c1F | 2.691
C-O: methoxy radical, C[O] + CC(C)c1cnc(F)[c]c1F | 4.283
C-F: COc1[c]ncc(C(C)C)c1F + fluorine atom, [F] | 5.238
C-C: COc1c(F)[c]cnc1F + isopropyl radical, C[CH]C | 4.532
C-C: C[CH]c1cnc(F)c(OC)c1F + methyl radical, [CH3] | 3.386
C-F: COc1[c]c(C(C)C)cnc1F + fluorine atom, [F] | 5.257
C-H: [CH2]Oc1c(F)ncc(C(C)C)c1F + hydrogen atom, [H] | 4.270
C-H: COc1c(F)n[c]c(C(C)C)c1F + hydrogen atom, [H] | 4.721
C-H: COc1c(F)ncc([C](C)C)c1F + hydrogen atom, [H] | 3.864
C-H: [CH2]C(C)c1cnc(F)c(OC)c1F + hydrogen atom, [H] | 4.411